Computed positions (Å), displacements from the relaxed shape (Å), forces (meV/Å, ±9) and work on the way back, half of force times distance (meV), distorted molecules. Atoms in the order of the SMILES, hydrogens last

# O=C/C=C/[C@@H](O)c1ccc(F)cc1

atom x y z dx dy dz Fx Fy Fz work
O1 2.804 3.794 1.990 0.081 0.163 -0.060 -199 951 -305 -79
C2 2.306 2.712 1.957 0.036 0.203 -0.039 36 -5107 1038 538
C3 0.967 2.247 1.517 0.036 0.063 0.024 -2983 -2324 -355 131
C4 0.375 0.803 1.537 -0.149 -0.109 0.062 11879 8343 1808 1284
C5 -0.704 0.427 0.888 0.099 -0.013 -0.084 -7735 11 -1537 318
O6 -1.510 1.580 0.516 0.053 0.004 -0.082 6564 2326 2777 -65
C7 -0.690 -0.449 -0.279 -0.065 0.077 -0.100 -3060 -6630 7244 518
C8 -1.159 -1.948 -0.041 -0.164 -0.086 0.013 -1371 14587 9482 453
C9 -0.899 -2.673 -0.897 -0.066 0.075 0.218 5985 -14466 -17901 2691
C10 -0.120 -2.410 -2.289 0.183 -0.144 0.006 -2099 8973 4651 824
F11 -0.126 -3.124 -3.334 0.021 -0.015 -0.006 -125 -2308 -1387 -20
C12 0.057 -0.902 -2.429 -0.016 0.041 0.027 2193 -7447 -4661 233
C13 0.061 -0.214 -1.253 0.149 -0.139 0.133 1810 5436 -5758 626
H14 2.855 1.717 2.303 -0.011 0.075 -0.034 16 1721 -263 -69
H15 0.349 3.097 1.204 0.047 0.104 0.054 -260 -688 -15 42
H16 1.237 0.140 1.716 0.048 0.008 -0.116 -940 -315 286 40
H17 -1.167 -0.061 1.746 0.134 0.036 -0.043 -1317 -772 -94 100
H18 -2.272 1.284 0.241 0.090 0.019 0.074 -6278 -2437 -2307 391
H19 -1.504 -2.302 0.850 -0.088 -0.086 -0.027 -1356 -219 2444 -36
H20 -1.007 -3.764 -1.041 0.113 0.023 -0.003 -709 322 1430 39
H21 0.505 -0.664 -3.529 0.021 -0.050 -0.130 -1067 251 3046 215
H22 0.184 0.869 -1.408 -0.013 -0.094 0.076 1016 -209 375 -17

Sum of the work: 8159 meV. Energy above the relaxed shape: 8366 meV

# CC(=O)OC(=O)CC(=O)C#N

atom x y z dx dy dz Fx Fy Fz work
C1 -0.906 2.581 -0.447 0.040 0.050 -0.031 -2194 -869 3355 118
C2 -0.820 1.085 -0.087 0.016 0.003 -0.005 431 359 -313 -5
O3 -1.263 0.157 -0.698 0.020 -0.012 0.016 -495 324 -291 9
O4 -0.087 0.920 1.049 0.062 -0.017 -0.053 133 1494 1026 36
C5 0.351 -0.235 1.661 0.055 0.034 0.059 -1884 -745 -7002 271
O6 0.641 -0.236 2.758 -0.017 0.059 0.021 1404 -214 4841 -33
C7 0.363 -1.448 0.652 0.033 0.036 -0.055 -2458 -1676 6592 252
C8 1.049 -1.281 -0.523 -0.033 -0.012 0.056 4636 2758 -6883 286
O9 1.751 -0.279 -0.909 -0.024 0.038 -0.084 -2533 -3398 1924 115
C10 0.987 -2.420 -1.548 0.032 -0.045 -0.002 -857 -1870 -1057 -29
N11 0.818 -3.319 -2.318 -0.026 -0.050 -0.046 658 2841 2374 134
H12 -1.450 3.127 0.466 -0.036 0.067 0.055 1201 -1185 -1932 114
H13 0.076 2.970 -0.490 0.021 0.030 0.054 871 489 -455 -4
H14 -1.543 2.654 -1.297 -0.019 0.003 0.027 20 340 -767 10
H15 -0.712 -1.824 0.537 -0.034 -0.005 0.063 1535 592 -151 32
H16 0.859 -2.249 1.317 0.025 0.022 0.049 -469 757 -1261 28

Sum of the work: 1335 meV. Energy above the relaxed shape: 1323 meV

# C=C(/C=C/C(=O)OC)B(O)O

atom x y z dx dy dz Fx Fy Fz work
C1 -1.137 2.992 0.046 -0.011 0.058 -0.008 6694 -4204 3369 172
C2 -0.982 1.652 -0.222 0.057 0.025 0.041 -218 482 -1416 29
C3 0.230 0.851 0.278 0.154 -0.013 -0.016 -5364 3354 -1394 424
C4 0.287 -0.434 0.122 -0.052 -0.003 0.054 2224 398 664 40
C5 1.549 -0.905 0.741 0.046 0.155 0.019 -16408 -12669 -14065 1493
O6 2.203 -0.374 1.343 -0.081 0.138 -0.119 15607 10942 13676 691
O7 1.521 -2.231 0.319 -0.071 0.129 -0.068 3007 -1602 2871 308
C8 2.649 -2.975 1.058 -0.047 0.072 0.073 843 2653 -5909 140
B9 -2.132 1.042 -1.303 -0.018 0.036 -0.071 1180 -887 2303 108
O10 -1.800 -0.045 -2.119 -0.028 -0.041 -0.046 3158 2916 3004 173
O11 -3.461 1.394 -1.145 -0.062 -0.072 0.135 999 -916 -1578 105
H12 -0.417 3.623 0.651 -0.022 0.213 -0.045 -717 -1131 -588 99
H13 -1.843 3.492 -0.328 0.065 -0.079 0.013 -5685 3777 -2928 353
H14 0.790 1.424 0.946 0.040 0.027 -0.012 1486 425 741 -31
H15 -0.300 -1.057 -0.465 -0.037 -0.014 0.121 -970 -688 -810 26
H16 2.562 -3.948 0.727 -0.072 0.118 0.104 -188 -1980 -915 158
H17 2.615 -3.002 2.062 -0.001 0.015 -0.006 -348 869 3418 4
H18 3.597 -2.513 0.572 -0.037 0.074 -0.114 -1361 -929 1496 94
H19 -2.546 -0.234 -2.564 -0.029 0.042 0.051 -3963 -1514 -2694 43
H20 -3.632 2.030 -0.477 -0.043 -0.097 0.139 22 706 757 -18

Sum of the work: 4411 meV. Energy above the relaxed shape: 4028 meV

# Cc1ccc([C@@](N)(C#N)CCl)cc1

atom x y z dx dy dz Fx Fy Fz work
C1 -1.494 0.451 3.501 -0.017 -0.003 -0.040 1082 -1586 2523 57
C2 -0.970 0.260 2.159 -0.012 0.001 0.013 1062 -927 -753 12
C3 0.037 -0.703 1.876 0.007 -0.010 -0.008 -659 646 -201 5
C4 0.528 -0.905 0.596 0.003 -0.022 -0.007 -906 857 307 12
C5 0.020 -0.138 -0.472 -0.013 -0.018 -0.014 33 349 426 6
C6 0.645 -0.285 -1.860 0.002 0.016 -0.016 400 -449 694 9
N7 0.976 -1.711 -2.083 0.012 -0.011 -0.006 -1509 441 957 14
C8 -0.284 0.286 -2.853 -0.006 0.050 0.024 148 -405 -511 17
N9 -0.989 0.631 -3.702 0.014 0.007 -0.012 -105 161 43 0
C10 1.961 0.533 -1.881 0.019 0.022 -0.012 -402 -703 399 14
Cl11 2.819 0.344 -3.398 0.029 -0.032 0.033 200 143 -562 9
C12 -0.964 0.823 -0.203 -0.013 -0.008 0.007 995 -1150 1351 -3
C13 -1.432 1.016 1.123 0.006 0.002 0.042 -444 468 -2212 47
H14 -2.272 1.140 3.567 0.042 -0.011 0.011 -1463 1064 -179 38
H15 -0.723 0.838 4.189 -0.024 -0.012 -0.004 -44 -117 -303 -2
H16 -1.822 -0.501 3.999 -0.009 -0.011 0.032 168 721 -647 15
H17 0.408 -1.294 2.683 -0.008 0.002 -0.015 221 -325 379 4
H18 1.268 -1.646 0.450 -0.013 -0.016 0.038 601 -529 -335 6
H19 0.099 -2.268 -2.052 -0.018 -0.014 0.031 979 549 -196 16
H20 1.423 -1.820 -2.962 0.012 -0.019 0.018 265 -172 -882 5
H21 1.759 1.564 -1.677 0.025 0.001 0.023 -182 648 -212 4
H22 2.633 0.181 -1.115 0.028 0.057 -0.013 -37 -331 296 12
H23 -1.334 1.391 -1.005 0.017 -0.032 0.016 -586 741 -739 23
H24 -2.233 1.743 1.227 -0.025 -0.011 -0.029 187 -95 352 7

Sum of the work: 326 meV. Energy above the relaxed shape: 324 meV

# C=CC[C@@H]1CC[C@@H](S)C1

atom x y z dx dy dz Fx Fy Fz work
C1 -3.041 -1.732 -0.184 -0.019 0.009 0.065 -1451 -1481 -1716 49
C2 -2.458 -0.667 0.317 0.009 0.028 -0.045 1348 -108 1559 31
C3 -1.071 -0.755 0.973 0.044 -0.053 -0.029 -2195 3107 2454 166
C4 -0.140 0.276 0.353 0.019 -0.016 0.006 -2474 679 -1411 33
C5 0.190 -0.017 -1.169 0.042 0.005 -0.036 -6675 -1711 945 161
C6 1.535 0.205 -1.300 -0.124 -0.018 0.029 8673 1168 -3603 600
C7 2.155 0.871 -0.070 0.017 -0.051 -0.020 -1389 1684 19 55
S8 1.890 2.744 -0.285 -0.020 0.027 -0.007 560 -607 870 17
C9 1.151 0.384 0.967 -0.064 0.043 -0.050 3917 -2952 1976 238
H10 -2.496 -2.695 -0.223 0.015 -0.001 0.076 -433 643 20 3
H11 -4.051 -1.717 -0.706 -0.054 -0.041 0.003 1400 61 957 38
H12 -2.976 0.266 0.445 0.031 0.019 0.055 -94 349 -303 6
H13 -1.214 -0.490 2.157 0.000 -0.040 0.094 312 -419 -2633 115
H14 -0.707 -1.727 0.995 -0.017 -0.020 0.049 841 -1820 -425 -1
H15 -0.628 1.282 0.428 -0.028 -0.006 0.019 159 -811 -214 2
H16 -0.465 0.610 -1.816 -0.014 0.011 -0.020 497 -458 432 10
H17 -0.109 -1.095 -1.370 -0.003 -0.037 -0.009 300 1247 72 24
H18 1.870 0.808 -2.254 -0.018 0.011 -0.029 -817 -925 1588 21
H19 2.198 -0.702 -1.435 0.008 0.025 -0.023 -1036 430 145 0
H20 3.227 0.699 0.086 0.036 -0.039 -0.065 -542 -97 45 9
H21 2.209 3.092 1.009 -0.019 0.011 0.039 -219 -225 -853 16
H22 1.184 0.887 1.909 -0.035 -0.018 -0.040 -59 581 527 15
H23 1.526 -0.706 1.240 -0.026 -0.027 0.003 -623 1666 -453 15

Sum of the work: 1624 meV. Energy above the relaxed shape: 1587 meV